Computed electron affinities of radicals (isolated molecules, 298.15 K, from a machine-learned potential, ±0.5 kcal/mol):

{"radical": "NC(=O)[C]1CCC1N", "anion": "NC(=O)[C-]1CCC1N", "electron_affinity_kcal_per_mol": 33.5}
{"radical": "NC(=O)[C]1CCC1C=O", "anion": "NC(=O)[C-]1CCC1C=O", "electron_affinity_kcal_per_mol": 42.6}
{"radical": "NC(=O)C1CC[C]1C=O", "anion": "NC(=O)C1CC[C-]1C=O", "electron_affinity_kcal_per_mol": 52.7}
{"radical": "[NH]C(=O)C1CCC1N", "anion": "[NH-]C(=O)C1CCC1N", "electron_affinity_kcal_per_mol": 69.0}
{"radical": "[NH]C(=O)C1CCC1C=O", "anion": "[NH-]C(=O)C1CCC1C=O", "electron_affinity_kcal_per_mol": 74.1}